Molecules relaxed and distorted, calculated positions (bohr). Atoms in the order of the SMILES, hydrogens last

C=C/C=C(\C)C(=O)CC=C:

0.0168 hartree higher:
Positions:
C1 5.598 4.409 -0.230
C2 4.881 1.996 -0.767
C3 2.297 1.203 -0.501
C4 1.368 -1.127 -0.915
C5 2.892 -3.313 -1.975
C6 -1.402 -1.741 -0.517
O7 -2.163 -3.823 -0.977
C8 -3.041 0.333 0.564
C9 -5.767 -0.724 1.027
C10 -6.912 -0.309 3.078
H11 7.527 4.975 -0.475
H12 4.289 5.775 0.541
H13 6.269 0.718 -1.468
H14 1.069 2.517 0.333
H15 4.822 -2.901 -2.177
H16 2.747 -4.940 -0.690
H17 2.182 -3.908 -3.799
H18 -3.165 1.866 -0.813
H19 -2.271 1.076 2.235
H20 -6.634 -1.613 -0.546
H21 -6.021 0.602 4.772
H22 -8.795 -1.042 3.400

Relaxed:
Positions:
C1 5.611 4.384 -0.202
C2 4.894 2.023 -0.769
C3 2.311 1.168 -0.433
C4 1.391 -1.153 -0.954
C5 2.897 -3.311 -1.989
C6 -1.332 -1.726 -0.523
O7 -2.149 -3.809 -1.052
C8 -3.070 0.300 0.546
C9 -5.690 -0.653 0.996
C10 -6.917 -0.368 3.172
H11 7.538 5.002 -0.461
H12 4.274 5.745 0.529
H13 6.276 0.709 -1.501
H14 1.034 2.583 0.310
H15 4.879 -2.837 -2.219
H16 2.740 -4.943 -0.745
H17 2.136 -3.899 -3.810
H18 -3.100 1.866 -0.807
H19 -2.272 1.049 2.293
H20 -6.585 -1.630 -0.561
H21 -6.047 0.570 4.768
H22 -8.819 -1.069 3.416

CO[C@@](O)(CN)CCN:

0.0705 hartree higher:
Positions:
C1 1.111 -4.082 1.873
O2 -0.518 -2.052 0.857
C3 0.803 -0.183 -0.251
O4 2.517 1.022 1.525
C5 2.341 -1.050 -2.498
N6 1.092 -2.671 -4.282
C7 -1.249 1.666 -1.055
C8 -2.872 2.802 0.975
N9 -1.157 4.250 2.889
H10 1.983 -5.266 0.774
H11 -0.227 -5.155 3.235
H12 2.515 -3.262 3.151
H13 1.661 2.121 2.401
H14 3.266 0.487 -3.556
H15 3.760 -2.265 -1.782
H16 -0.207 -4.018 -3.320
H17 -0.310 -1.605 -5.439
H18 -2.398 0.766 -2.489
H19 -0.336 3.335 -2.151
H20 -3.672 1.312 2.125
H21 -4.462 3.774 0.386
H22 -2.353 4.442 4.497
H23 -0.760 5.937 2.163

Relaxed:
Positions:
C1 1.001 -4.036 2.003
O2 -0.545 -2.128 0.933
C3 0.797 -0.131 -0.271
O4 2.546 0.986 1.362
C5 2.333 -1.131 -2.506
N6 0.961 -2.707 -4.293
C7 -1.251 1.727 -1.090
C8 -2.863 2.699 1.083
N9 -1.319 4.169 2.868
H10 1.862 -5.229 0.552
H11 -0.232 -5.195 3.166
H12 2.486 -3.217 3.167
H13 1.590 2.123 2.450
H14 3.142 0.480 -3.500
H15 3.919 -2.192 -1.735
H16 -0.157 -3.929 -3.339
H17 -0.204 -1.642 -5.368
H18 -2.480 0.788 -2.450
H19 -0.330 3.305 -2.055
H20 -3.637 1.091 2.102
H21 -4.446 3.790 0.323
H22 -2.290 4.505 4.476
H23 -0.879 5.873 2.119

CC(=O)Oc1cccnc1N:

0.0393 hartree higher:
Positions:
C1 -4.103 -0.214 -4.814
C2 -2.164 -0.988 -2.832
O3 -1.396 -3.096 -2.261
O4 -1.227 1.086 -1.557
C5 0.657 0.678 0.276
C6 2.848 2.058 -0.299
C7 4.710 2.190 1.759
C8 4.163 0.782 3.968
N9 2.045 -0.716 4.239
C10 0.137 -0.629 2.421
N11 -1.882 -1.982 2.971
H12 -3.420 0.998 -6.102
H13 -5.488 0.897 -3.716
H14 -4.896 -1.871 -5.522
H15 2.977 3.275 -1.806
H16 6.512 3.022 1.413
H17 5.522 0.571 5.501
H18 -2.490 -2.990 1.526
H19 -1.781 -2.966 4.659

Relaxed:
Positions:
C1 -4.183 -0.224 -4.652
C2 -2.210 -0.993 -2.776
O3 -1.506 -3.115 -2.373
O4 -1.304 1.059 -1.549
C5 0.610 0.750 0.234
C6 2.806 2.097 -0.132
C7 4.645 2.067 1.749
C8 4.143 0.691 3.915
N9 2.030 -0.642 4.270
C10 0.272 -0.642 2.470
N11 -1.941 -1.941 2.961
H12 -3.327 0.970 -6.091
H13 -5.640 0.879 -3.711
H14 -4.990 -1.896 -5.516
H15 3.036 3.174 -1.851
H16 6.392 3.096 1.538
H17 5.493 0.632 5.450
H18 -2.550 -3.001 1.498
H19 -1.775 -2.953 4.566

C[S@@](=O)c1ccc(F)cc1:

0.2855 hartree higher:
Positions:
C1 -3.798 -0.726 -3.351
S2 -0.819 -1.487 -3.750
O3 0.116 0.645 -5.747
C4 0.379 -0.565 -0.423
C5 1.640 1.457 -0.557
C6 3.040 2.671 1.444
C7 2.847 0.394 4.161
F8 3.464 1.681 6.107
C9 1.234 -1.754 3.680
C10 0.181 -2.046 1.310
H11 -5.094 -0.849 -4.888
H12 -4.620 -1.869 -1.659
H13 -4.188 1.409 -2.407
H14 1.564 2.658 -2.234
H15 3.740 4.155 1.701
H16 1.062 -2.471 5.450
H17 -0.946 -3.821 1.614

Relaxed:
Positions:
C1 -4.017 -0.612 -3.075
S2 -0.785 -1.412 -3.773
O3 0.115 0.503 -5.604
C4 0.466 -0.540 -0.753
C5 1.806 1.708 -0.574
C6 2.838 2.418 1.735
C7 2.501 0.842 3.791
F8 3.497 1.513 6.023
C9 1.189 -1.421 3.643
C10 0.175 -2.122 1.327
H11 -5.089 -0.946 -4.796
H12 -4.704 -1.817 -1.556
H13 -4.091 1.371 -2.542
H14 2.031 2.855 -2.249
H15 3.896 4.151 1.951
H16 1.001 -2.593 5.301
H17 -0.827 -3.897 1.150

SC=C=CCc1ccco1:

Relaxed:
Positions:
S1 -3.409 6.766 -2.791
C2 -3.695 3.687 -4.046
C3 -2.244 1.765 -3.496
C4 -0.794 -0.138 -2.878
C5 -1.364 -1.904 -0.707
C6 0.661 -1.870 1.239
C7 0.757 -1.054 3.666
C8 3.289 -1.497 4.523
C9 4.530 -2.542 2.547
O10 2.959 -2.789 0.521
H11 -1.388 6.284 -1.352
H12 -5.232 3.508 -5.379
H13 0.921 -0.499 -3.940
H14 -3.138 -1.363 0.182
H15 -1.578 -3.825 -1.433
H16 -0.782 -0.237 4.714
H17 4.071 -1.092 6.355
H18 6.431 -3.194 2.277

0.0547 hartree higher:
Positions:
S1 -3.572 6.818 -2.831
C2 -3.879 3.707 -4.129
C3 -2.170 1.766 -3.551
C4 -0.773 -0.125 -2.966
C5 -1.272 -1.889 -0.717
C6 0.866 -1.803 1.165
C7 0.657 -0.940 3.548
C8 3.345 -1.504 4.456
C9 4.550 -2.611 2.586
O10 2.901 -2.790 0.495
H11 -1.474 6.295 -1.417
H12 -5.235 3.528 -5.374
H13 0.992 -0.457 -3.942
H14 -3.192 -1.300 0.121
H15 -1.566 -3.734 -1.393
H16 -0.920 -0.213 4.842
H17 4.141 -1.077 6.458
H18 6.408 -3.282 2.161

O=C(O)C[C@H]1C=C[C@@H]([C@@H]2CO2)C=C1:

Relaxed:
Positions:
O1 3.265 5.759 3.405
C2 1.318 5.984 2.252
O3 -0.410 7.768 2.820
C4 0.503 4.417 0.026
C5 2.098 2.027 -0.330
C6 1.725 0.224 1.825
C7 0.825 -2.113 1.559
C8 0.082 -3.248 -0.931
C9 -2.675 -3.992 -0.896
C10 -3.469 -6.524 -0.136
O11 -3.431 -5.805 -2.745
C12 0.594 -1.499 -3.100
C13 1.487 0.840 -2.830
H14 0.277 8.721 4.217
H15 -1.491 3.948 0.235
H16 0.647 5.632 -1.638
H17 4.076 2.632 -0.333
H18 2.241 0.908 3.684
H19 0.600 -3.300 3.212
H20 1.140 -5.006 -1.224
H21 -3.998 -2.441 -0.656
H22 -2.040 -7.890 0.395
H23 -5.334 -6.815 0.648
H24 0.176 -2.224 -4.970
H25 1.792 1.996 -4.493

0.0521 hartree higher:
Positions:
O1 3.655 5.714 3.636
C2 1.318 5.984 2.252
O3 -0.410 7.768 2.820
C4 0.503 4.417 0.026
C5 2.098 2.027 -0.330
C6 1.725 0.224 1.825
C7 0.825 -2.113 1.559
C8 0.082 -3.248 -0.931
C9 -2.675 -3.992 -0.896
C10 -3.469 -6.524 -0.136
O11 -3.431 -5.805 -2.745
C12 0.594 -1.499 -3.100
C13 1.487 0.840 -2.830
H14 0.277 8.721 4.217
H15 -1.491 3.948 0.235
H16 0.647 5.632 -1.638
H17 4.076 2.632 -0.333
H18 2.241 0.908 3.684
H19 0.600 -3.300 3.212
H20 1.140 -5.006 -1.224
H21 -3.998 -2.441 -0.656
H22 -2.040 -7.890 0.395
H23 -5.334 -6.815 0.648
H24 0.176 -2.224 -4.970
H25 1.792 1.996 -4.493